Computed tautomeric equilibria (gas phase, 298.15 K, ±0.2 to 0.6 kcal/mol)

tautomer A	tautomer B	ΔH (A to B) (kcal/mol)	ΔG (A to B) (kcal/mol)	B at equilibrium (%)
O=NCCCO	OCCC=NO	-16.9	-16.2	>99
O=NCCF	ON=CCF	-14.5	-14.2	>99
O=NCCO	OCC=NO	-14.4	-14.7	>99
O=NCCOc1ccccc1	ON=CCOc1ccccc1	-14.7	-14.4	>99
O=NCCc1ccc(C(F)(F)F)cc1	ON=CCc1ccc(C(F)(F)F)cc1	-15.3	-15.0	>99
O=NCCc1ccc(Cl)cc1	ON=CCc1ccc(Cl)cc1	-15.3	-15.0	>99
O=NCCc1ccc([N+](=O)[O-])cc1	O=[N+]([O-])c1ccc(CC=NO)cc1	-15.3	-15.0	>99
O=NCCc1ccccc1	ON=CCc1ccccc1	-15.2	-15.0	>99
O=NCCc1ccco1	ON=CCc1ccco1	-14.7	-14.5	>99
O=NCCc1cccs1	ON=CCc1cccs1	-15.1	-14.9	>99
O=NCCc1ccncc1	ON=CCc1ccncc1	-15.1	-14.9	>99
CC(=O)CC(C)N=[N+]=[N-]	CC(O)=CC(C)N=[N+]=[N-]	9.5	10.1	<1
CC(=O)CC(C)N=[N+]=[N-]	C=C(O)CC(C)N=[N+]=[N-]	11.1	12.1	<1